## Bond lengths and angles, computed (isolated molecules, atoms numbered as in the SMILES, hydrogens last)

### C=C/C(=N/O)[C@@H]1N[C@@H](C(N)=O)[C@H]([C@@H](O)/C=C\c2ncco2)CO1

bond	length (Å)
C1=C2	1.338
C2-C3	1.462
C3=N4	1.287
N4-O5	1.402
C3-C6	1.508
C6-N7	1.446
N7-C8	1.465
C8-C9	1.536
C9-N10	1.349
C9=O11	1.219
C8-C12	1.534
C12-C13	1.531
C13-O14	1.431
C13-C15	1.504
C15=C16	1.340
C16-C17	1.448
C17:N18	1.299
N18:C19	1.384
C19:C20	1.350
C20:O21	1.365
C12-C22	1.525
C22-O23	1.420
O23-C6	1.416
O21:C17	1.361
C1-H24	1.080
C1-H25	1.079
C2-H26	1.083
O5-H27	0.960
C6-H28	1.094
N7-H29	1.013
C8-H30	1.092
N10-H31	1.006
N10-H32	1.003
C12-H33	1.090
C13-H34	1.092
O14-H35	0.960
C15-H36	1.084
C16-H37	1.080
C19-H38	1.074
C20-H39	1.073
C22-H40	1.098
C22-H41	1.089

angle	value (degrees)
C1-C2-C3	126.3
C2-C3-N4	114.0
C2-C3-C6	123.8
N4-C3-C6	122.1
C3-N4-O5	112.5
C3-C6-N7	109.2
C3-C6-O23	109.5
N7-C6-O23	113.8
C6-N7-C8	111.5
N7-C8-C9	110.9
N7-C8-C12	113.6
C9-C8-C12	110.5
C8-C9-N10	114.5
C8-C9-O11	121.5

### C=C[C@@H]1CC[C@@H]1[C@@H](C)CN(C)C

bond	length (Å)
C1=C2	1.333
C2-C3	1.490
C3-C4	1.553
C4-C5	1.543
C5-C6	1.544
C6-C7	1.516
C7-C8	1.523
C7-C9	1.525
C9-N10	1.457
N10-C11	1.453
N10-C12	1.451
C6-C3	1.564
C1-H13	1.083
C1-H14	1.081
C2-H15	1.086
C3-H16	1.090
C4-H17	1.088
C4-H18	1.089
C5-H19	1.088
C5-H20	1.091
C6-H21	1.095
C7-H22	1.094
C8-H23	1.093
C8-H24	1.090
C8-H25	1.088
C9-H26	1.094
C9-H27	1.104
C11-H28	1.089
C11-H29	1.087
C11-H30	1.102
C12-H31	1.102
C12-H32	1.089
C12-H33	1.089

angle	value (degrees)
C1-C2-C3	124.4
C2-C3-C4	112.3
C2-C3-C6	114.0
C4-C3-C6	87.2
C3-C4-C5	89.0
C4-C5-C6	88.3
C5-C6-C7	119.7
C5-C6-C3	88.5
C7-C6-C3	120.4
C6-C7-C8	110.9
C6-C7-C9	109.5
C8-C7-C9	111.1
C7-C9-N10	113.7
C9-N10-C11	111.0

### C=C[C@@H]1CC[C@H]1[C@H](C)CN(C)C

bond	length (Å)
C1=C2	1.333
C2-C3	1.486
C3-C4	1.549
C4-C5	1.541
C5-C6	1.545
C6-C7	1.517
C7-C8	1.523
C7-C9	1.525
C9-N10	1.457
N10-C11	1.451
N10-C12	1.451
C6-C3	1.556
C1-H13	1.082
C1-H14	1.080
C2-H15	1.087
C3-H16	1.094
C4-H17	1.090
C4-H18	1.088
C5-H19	1.091
C5-H20	1.088
C6-H21	1.096
C7-H22	1.096
C8-H23	1.088
C8-H24	1.092
C8-H25	1.090
C9-H26	1.104
C9-H27	1.094
C11-H28	1.088
C11-H29	1.089
C11-H30	1.103
C12-H31	1.089
C12-H32	1.102
C12-H33	1.089

angle	value (degrees)
C1-C2-C3	125.0
C2-C3-C4	118.1
C2-C3-C6	119.5
C4-C3-C6	87.6
C3-C4-C5	88.7
C4-C5-C6	88.3
C5-C6-C7	118.6
C5-C6-C3	88.4
C7-C6-C3	119.5
C6-C7-C8	110.7
C6-C7-C9	109.7
C8-C7-C9	111.6
C7-C9-N10	114.3
C9-N10-C11	111.4